Computed geometry (isolated molecules, Å, at the energy minimum)

9
C3H4OS
H 0.3096 0.6438 -1.9390
H 1.2326 -1.5356 0.1610
S 0.7595 0.8021 0.5325
C 0.7448 -0.9575 0.9411
H 1.3037 -1.0614 1.8694
C -1.4126 1.1492 -0.8913
O -2.5284 1.4421 -0.7899
C -0.1362 0.8246 -0.9739
H -0.2729 -1.3073 1.0900

Structure: CSC=C=O